**Computed bond dissociation enthalpy by substituent (isolated molecules, 298.15 K, ±0.4 kcal/mol)**

| substituent | molecule | product | bond dissociation enthalpy (kcal/mol) |
| --- | --- | --- | --- |
| methoxy | COCCN=O | [CH2]COC + [N]=O | 40.1 |
| methylsulfonyl | CS(=O)(=O)CCN=O | [CH2]CS(C)(=O)=O + [N]=O | 38.3 |
| dimethylamino | CN(C)CCN=O | [CH2]CN(C)C + [N]=O | 39.4 |
| difluoromethyl | O=NCCC(F)F | [N]=O + [CH2]CC(F)F | 39.5 |
| chloro | O=NCCCl | [N]=O + [CH2]CCl | 38.0 |
| aminomethyl | NCCCN=O | [CH2]CCN + [N]=O | 40.3 |
| 2-oxopropyl | CC(=O)CCCN=O | [CH2]CCC(C)=O + [N]=O | 40.6 |
| cyclopropyl | O=NCCC1CC1 | [N]=O + [CH2]CC1CC1 | 40.2 |
| carboxymethyl | O=NCCCC(=O)O | [N]=O + [CH2]CCC(=O)O | 40.1 |
| methyl | CCCN=O | [CH2]CC + [N]=O | 40.1 |
| acetamido | CC(=O)NCCN=O | [CH2]CNC(C)=O + [N]=O | 41.7 |
| carbamoyl | NC(=O)CCN=O | [CH2]CC(N)=O + [N]=O | 41.2 |